**Deprotonation enthalpies of NCC=NCF (calculated, gas phase, 298.15 K, ±0.018 eV)**

ion formed: atom | deprotonation enthalpy (eV)
[NH-]CC=NCF: N | 16.736